**Calculated enthalpies of isomers (gas phase, 298.15 K)**

**C14H24N4 (±3 kJ/mol)**

| isomer | relative enthalpy (kJ/mol) |
| --- | --- |
| CNCC(C)(C)[C@@H]1C[C@H](/N=C/c2ccc[nH]2)CN1 | 92 |
| c1nncn1CCC[C@@H]1CC[C@H]2CCCCN[C@H]21 | 80 |
| c1n[nH]c(CCCN2CC[C@@H]3CCCC[C@H]3C2)n1 | 0 |

**C13H20N5O3PS2 (±1.4 kJ/mol)**

| isomer | relative enthalpy (kJ/mol) |
| --- | --- |
| CN[C@@]1([P@@](C)CSc2nncc3c2OCC3)N[C@H]([N+](=O)[O-])CCS1 | 14 |
| CN[C@@]1([P@](C)CSc2nncc3c2OCC3)N[C@H]([N+](=O)[O-])CCS1 | 13 |
| CN[C@@]1([P@@](C)CSc2nncc3c2OCC3)N[C@@H]([N+](=O)[O-])CCS1 | 12 |
| CN[C@@]1([P@](C)CSc2nncc3c2OCC3)N[C@@H]([N+](=O)[O-])CCS1 | 0 |

**C13H19ClN4O2 (±4 kJ/mol)**

| isomer | relative enthalpy (kJ/mol) |
| --- | --- |
| C=C(CC(=O)NC1CCCCC1)NNc1conc1Cl | 326 |
| O=C(Nc1cccc(Cl)n1)N[C@@]1(CO)CCCCCN1 | 0 |

**C10H12O2S (±1 kJ/mol)**

| isomer | relative enthalpy (kJ/mol) |
| --- | --- |
| C[S@@](=O)[C@H](c1ccccc1)[C@@H]1CO1 | 5 |
| C[S@@](=O)[C@H](c1ccccc1)[C@H]1CO1 | 3 |
| C[S@@](=O)[C@@H](c1ccccc1)[C@@H]1CO1 | 2 |
| C[S@@](=O)[C@@H](c1ccccc1)[C@H]1CO1 | 0 |

**C9H7FO2 (±2 kJ/mol)**

| isomer | relative enthalpy (kJ/mol) |
| --- | --- |
| FCc1ccc(-c2ccco2)o1 | 139 |
| O=C(CF)C(=O)c1ccccc1 | 72 |
| OCc1ccc2cc(F)oc2c1 | 71 |
| O=Cc1cccc(C(=O)CF)c1 | 58 |
| OCc1cc2ccc(F)cc2o1 | 58 |
| O=CCC(=O)c1cccc(F)c1 | 52 |
| O=C(F)C(=O)Cc1ccccc1 | 13 |
| Cc1ccc(C(=O)C(=O)F)cc1 | 0 |

**C8H13NO (±0.8 kJ/mol)**

| isomer | relative enthalpy (kJ/mol) |
| --- | --- |
| O/N=C\C1[C@@H]2CCCC[C@@H]12 | 127 |
| O/N=C/C1[C@@H]2CCCC[C@@H]12 | 125 |
| O/N=C/[C@H]1[C@H]2CCCC[C@@H]12 | 13 |
| O/N=C/[C@@H]1[C@H]2CCCC[C@@H]12 | 0 |

**C9H11NS (±0.9 kJ/mol)**

| isomer | relative enthalpy (kJ/mol) |
| --- | --- |
| Cc1ccc(C/N=C/S)cc1 | 1 |
| Cc1ccc(C/N=C\S)cc1 | 0 |

**C4H7N5O3 (±2 kJ/mol)**

| isomer | relative enthalpy (kJ/mol) |
| --- | --- |
| O=CON(CCO)c1nn[nH]n1 | 193 |
| COCN(C(=O)O)c1nn[nH]n1 | 0 |